# Vibrations of N[C@@H]1c2nnnc(Cc3ccc4nonc4c3)c2C[C@@H]1C(F)F, C14H12F2N6O, calculated (gas phase, harmonic)

Harmonic vibrations (cm^-1): 12, 20, 38, 48, 70, 91, 130, 158, 186, 196, 230, 245, 261, 270, 283, 311, 341, 355, 416, 440, 446, 465, 501, 508, 533, 562, 576, 603, 626, 631, 657, 678, 725, 756, 773, 788, 821, 823, 840, 866, 881, 889, 906, 915, 916, 923, 946, 964, 978, 996, 1004, 1041, 1046, 1055, 1093, 1118, 1148, 1167, 1173, 1178, 1200, 1205, 1230, 1239, 1243, 1277, 1304, 1312, 1334, 1354, 1357, 1366, 1399, 1404, 1417, 1418, 1433, 1453, 1478, 1489, 1513, 1569, 1581, 1595, 1625, 1677, 1684, 3052, 3054, 3057, 3103, 3112, 3115, 3142, 3182, 3201, 3224, 3502, 3588
Zero-point energy: 7.073 eV
Entropy at 298.15 K (vibrations below 60 cm^-1 counted as 60): 575.8 J/(mol K)
Rotational constants (GHz): 0.426, 0.191, 0.154